Geometry and vibrations of C#Cc1cccc(SC)n1, C8H7NS (computed, isolated molecules, Å, at the energy minimum)

Harmonic vibrations (cm^-1): 68, 112, 129, 152, 188, 207, 340, 352, 420, 445, 488, 552, 630, 644, 661, 682, 742, 748, 808, 873, 905, 983, 990, 999, 1003, 1103, 1172, 1177, 1245, 1289, 1358, 1424, 1464, 1464, 1482, 1606, 1618, 2171, 3063, 3161, 3166, 3192, 3207, 3223, 3465
Zero-point energy: 330 kJ/mol
Entropy at 298.15 K (vibrations below 60 cm^-1 counted as 60): 405.7 J/(mol K)
Rotational constants (GHz): 1.893, 0.854, 0.591

17
C#Cc1cccc(SC)n1 C8H7NS
H -1.537 -2.486 0.684
C -2.152 -2.167 -0.151
H 4.249 -1.822 -0.345
C -1.070 1.739 0.222
C 1.197 0.248 -0.016
C 3.373 -1.229 -0.251
N 0.012 -0.392 -0.039
C -1.085 0.343 0.077
C 0.152 2.379 0.245
H 0.204 3.452 0.354
C 2.371 -0.567 -0.145
H -1.602 -2.297 -1.078
C 1.317 1.626 0.123
H 2.294 2.083 0.135
H -3.076 -2.739 -0.178
H -1.998 2.285 0.313
S -2.650 -0.454 0.050